**Computed conformers of CN(C)CC(=O)c1nnoc1/C=N/O (isolated molecules, atoms numbered as in the SMILES, hydrogens last, from a machine-learned potential, ±0.4 kJ/mol)**

conformer: shape | energy above the lowest (kJ/mol)
1: C1-N2-C4-C5 158°; N2-C4-C5-O6 106°; C4-C5-C7-N8 -9°; O10-C11-C12-N13 -2°; C12-N13-O14-H24 179° | 0.0
2: C1-N2-C4-C5 -166°; N2-C4-C5-O6 -3°; C4-C5-C7-N8 -2°; O10-C11-C12-N13 0°; C12-N13-O14-H24 180° | 1.3
3: C1-N2-C4-C5 -65°; N2-C4-C5-O6 0°; C4-C5-C7-N8 0°; O10-C11-C12-N13 -1°; C12-N13-O14-H24 180° | 1.4
4: C1-N2-C4-C5 63°; N2-C4-C5-O6 -80°; C4-C5-C7-N8 4°; O10-C11-C12-N13 1°; C12-N13-O14-H24 -180° | 4.7